Computed enthalpies of homolysis (isolated molecules, 298.15 K, ±2 kJ/mol)

C=CCOC(C=C)C=O:

| bond | radicals formed | enthalpy of homolysis (kJ/mol) |
| --- | --- | --- |
| C-C | C=C[CH]OCC=C + [CH]=O (formyl radical) | 264.5 |
| C-O | C=CC[O] + C=C[CH]C=O | 272.7 |
| C-O | [CH2]C=C (allyl radical) + C=CC([O])C=O | 296.4 |
| C-H | C=CCO[C](C=C)C=O + [H] (hydrogen atom) | 314.9 |
| C-H | C=C[CH]OC(C=C)C=O + [H] (hydrogen atom) | 350.1 |
| C-C | C=CCO[CH]C=O + [CH]=C (vinyl radical) | 351.6 |
| C-H | C=CCOC([C]=O)C=C + [H] (hydrogen atom) | 373.2 |
| C-C | [CH]=C (vinyl radical) + [CH2]OC(C=C)C=O | 407.3 |
| C-H | C=[C]COC(C=C)C=O + [H] (hydrogen atom) | 456.5 |
| C-H | C=[C]C(C=O)OCC=C + [H] (hydrogen atom) | 462.8 |
| C-H | [CH]=CCOC(C=C)C=O + [H] (hydrogen atom) | 466.9 |
| C-H | [CH]=CC(C=O)OCC=C + [H] (hydrogen atom) | 468.4 |

C=CCOC(C=C)CC:

| bond | radicals formed | enthalpy of homolysis (kJ/mol) |
| --- | --- | --- |
| C-O | [CH2]C=C (allyl radical) + C=CC([O])CC | 300.1 |
| C-C | C=C[CH]OCC=C + [CH2]C (ethyl radical) | 300.3 |
| C-O | C=CC[O] + C=C[CH]CC | 307.9 |
| C-H | C=C[CH]OC(C=C)CC + [H] (hydrogen atom) | 335.6 |
| C-H | C=CCO[C](C=C)CC + [H] (hydrogen atom) | 343.9 |
| C-C | [CH2]C(C=C)OCC=C + [CH3] (methyl radical) | 381.0 |
| C-C | [CH]=C (vinyl radical) + [CH2]OC(C=C)CC | 405.8 |
| C-C | C=CCO[CH]CC + [CH]=C (vinyl radical) | 407.2 |
| C-H | C=CCOC([CH]C)C=C + [H] (hydrogen atom) | 419.4 |
| C-H | [CH2]CC(C=C)OCC=C + [H] (hydrogen atom) | 424.3 |
| C-H | C=[C]C(CC)OCC=C + [H] (hydrogen atom) | 456.0 |
| C-H | C=[C]COC(C=C)CC + [H] (hydrogen atom) | 457.8 |
| C-H | [CH]=CC(CC)OCC=C + [H] (hydrogen atom) | 465.5 |
| C-H | [CH]=CCOC(C=C)CC + [H] (hydrogen atom) | 468.0 |

C=CCOC(C=C)CCO:

| bond | radicals formed | enthalpy of homolysis (kJ/mol) |
| --- | --- | --- |
| C-O | [CH2]C=C (allyl radical) + C=CC([O])CCO | 303.1 |
| C-C | C=C[CH]OCC=C + [CH2]CO | 311.9 |
| C-O | C=CC[O] + C=C[CH]CCO | 316.4 |
| C-H | C=C[CH]OC(C=C)CCO + [H] (hydrogen atom) | 344.9 |
| C-H | C=CCO[C](C=C)CCO + [H] (hydrogen atom) | 349.1 |
| C-C | [CH2]C(C=C)OCC=C + [CH2]O | 376.6 |
| C-H | C=CCOC(C=C)C[CH]O + [H] (hydrogen atom) | 390.9 |
| C-O | [CH2]CC(C=C)OCC=C + [OH] (hydroxyl radical) | 402.4 |
| C-C | C=CCO[CH]CCO + [CH]=C (vinyl radical) | 409.4 |
| C-C | [CH]=C (vinyl radical) + [CH2]OC(C=C)CCO | 409.8 |
| C-H | C=CCOC([CH]CO)C=C + [H] (hydrogen atom) | 423.6 |
| O-H | C=CCOC(C=C)CC[O] + [H] (hydrogen atom) | 444.7 |
| C-H | C=[C]COC(C=C)CCO + [H] (hydrogen atom) | 457.6 |
| C-H | C=[C]C(CCO)OCC=C + [H] (hydrogen atom) | 458.4 |
| C-H | [CH]=CC(CCO)OCC=C + [H] (hydrogen atom) | 465.3 |
| C-H | [CH]=CCOC(C=C)CCO + [H] (hydrogen atom) | 465.7 |

C=CCOC(C=C)CF:

| bond | radicals formed | enthalpy of homolysis (kJ/mol) |
| --- | --- | --- |
| C-O | C=CC[O] + C=C[CH]CF | 303.2 |
| C-O | [CH2]C=C (allyl radical) + C=CC([O])CF | 303.8 |
| C-C | C=C[CH]OCC=C + [CH2]F | 306.3 |
| C-H | C=C[CH]OC(C=C)CF + [H] (hydrogen atom) | 340.1 |
| C-H | C=CCO[C](C=C)CF + [H] (hydrogen atom) | 345.6 |
| C-C | C=CCO[CH]CF + [CH]=C (vinyl radical) | 397.7 |
| C-C | [CH]=C (vinyl radical) + [CH2]OC(C=C)CF | 408.6 |
| C-H | C=CCOC([CH]F)C=C + [H] (hydrogen atom) | 421.2 |
| C-H | C=[C]COC(C=C)CF + [H] (hydrogen atom) | 454.0 |
| C-H | C=[C]C(CF)OCC=C + [H] (hydrogen atom) | 456.0 |
| C-H | [CH]=CC(CF)OCC=C + [H] (hydrogen atom) | 465.9 |
| C-H | [CH]=CCOC(C=C)CF + [H] (hydrogen atom) | 467.1 |
| C-F | [CH2]C(C=C)OCC=C + [F] (fluorine atom) | 472.1 |

C=CCOC(C=C)CO:

| bond | radicals formed | enthalpy of homolysis (kJ/mol) |
| --- | --- | --- |
| C-C | C=C[CH]OCC=C + [CH2]O | 296.2 |
| C-O | [CH2]C=C (allyl radical) + C=CC([O])CO | 301.1 |
| C-O | C=CC[O] + C=C[CH]CO | 317.0 |
| C-H | C=C[CH]OC(C=C)CO + [H] (hydrogen atom) | 338.4 |
| C-H | C=CCO[C](C=C)CO + [H] (hydrogen atom) | 351.4 |
| C-H | C=CCOC([CH]O)C=C + [H] (hydrogen atom) | 400.4 |
| C-O | [CH2]C(C=C)OCC=C + [OH] (hydroxyl radical) | 405.8 |
| C-C | [CH]=C (vinyl radical) + [CH2]OC(C=C)CO | 407.4 |
| C-C | C=CCO[CH]CO + [CH]=C (vinyl radical) | 410.6 |
| O-H | C=CCOC(C=C)C[O] + [H] (hydrogen atom) | 449.2 |
| C-H | C=[C]COC(C=C)CO + [H] (hydrogen atom) | 455.4 |
| C-H | C=[C]C(CO)OCC=C + [H] (hydrogen atom) | 456.4 |
| C-H | [CH]=CC(CO)OCC=C + [H] (hydrogen atom) | 465.3 |
| C-H | [CH]=CCOC(C=C)CO + [H] (hydrogen atom) | 466.2 |

C=CCOC(C=C)Cc1ccccc1:

| bond | radicals formed | enthalpy of homolysis (kJ/mol) |
| --- | --- | --- |
| C-C | C=C[CH]OCC=C + [CH2]c1ccccc1 (benzyl radical) | 256.1 |
| C-O | [CH2]C=C (allyl radical) + C=CC([O])Cc1ccccc1 | 303.5 |
| C-O | C=CC[O] + C=C[CH]Cc1ccccc1 | 311.1 |
| C-H | C=C[CH]OC(C=C)Cc1ccccc1 + [H] (hydrogen atom) | 340.2 |
| C-H | C=CCO[C](C=C)Cc1ccccc1 + [H] (hydrogen atom) | 353.0 |
| C-H | C=CCOC([CH]c1ccccc1)C=C + [H] (hydrogen atom) | 381.3 |
| C-C | C=CCO[CH]Cc1ccccc1 + [CH]=C (vinyl radical) | 406.6 |
| C-C | [CH]=C (vinyl radical) + [CH2]OC(C=C)Cc1ccccc1 | 409.5 |
| C-C | [CH2]C(C=C)OCC=C + [c]1ccccc1 (phenyl radical) | 439.6 |
| C-H | C=[C]COC(C=C)Cc1ccccc1 + [H] (hydrogen atom) | 452.1 |
| C-H | C=[C]C(Cc1ccccc1)OCC=C + [H] (hydrogen atom) | 458.1 |
| C-H | [CH]=CC(Cc1ccccc1)OCC=C + [H] (hydrogen atom) | 465.0 |
| C-H | [CH]=CCOC(C=C)Cc1ccccc1 + [H] (hydrogen atom) | 466.1 |
| C-H | C=CCOC(C=C)Cc1[c]cccc1 + [H] (hydrogen atom) | 470.3 |
| C-H | C=CCOC(C=C)Cc1c[c]ccc1 + [H] (hydrogen atom) | 470.5 |
| C-H | C=CCOC(C=C)Cc1cc[c]cc1 + [H] (hydrogen atom) | 471.9 |

C=CCOC(C=C)OC:

| bond | radicals formed | enthalpy of homolysis (kJ/mol) |
| --- | --- | --- |
| C-O | [CH2]C=C (allyl radical) + C=CC([O])OC | 295.7 |
| C-O | C=C[CH]OCC=C + C[O] (methoxy radical) | 309.1 |
| C-O | C=CC[O] + C=C[CH]OC | 311.6 |
| C-H | C=C[CH]OC(C=C)OC + [H] (hydrogen atom) | 337.1 |
| C-O | C=CCOC([O])C=C + [CH3] (methyl radical) | 349.8 |
| C-H | C=CCO[C](C=C)OC + [H] (hydrogen atom) | 353.2 |
| C-H | [CH2]OC(C=C)OCC=C + [H] (hydrogen atom) | 405.6 |
| C-C | [CH]=C (vinyl radical) + [CH2]OC(C=C)OC | 408.2 |
| C-C | C=CCO[CH]OC + [CH]=C (vinyl radical) | 413.7 |
| C-H | C=[C]COC(C=C)OC + [H] (hydrogen atom) | 457.6 |
| C-H | C=[C]C(OC)OCC=C + [H] (hydrogen atom) | 463.0 |
| C-H | [CH]=CC(OC)OCC=C + [H] (hydrogen atom) | 467.8 |
| C-H | [CH]=CCOC(C=C)OC + [H] (hydrogen atom) | 469.0 |

C=CCOC(C=C)OC(F)(F)F:

| bond | radicals formed | enthalpy of homolysis (kJ/mol) |
| --- | --- | --- |
| C-O | [CH2]C=C (allyl radical) + C=CC([O])OC(F)(F)F | 302.9 |
| C-O | C=CC[O] + C=C[CH]OC(F)(F)F | 320.5 |
| C-H | C=C[CH]OC(C=C)OC(F)(F)F + [H] (hydrogen atom) | 348.3 |
| C-O | C=C[CH]OCC=C + [O]C(F)(F)F | 357.5 |
| C-H | C=CCO[C](C=C)OC(F)(F)F + [H] (hydrogen atom) | 366.8 |
| C-C | [CH]=C (vinyl radical) + [CH2]OC(C=C)OC(F)(F)F | 416.9 |
| C-C | C=CCO[CH]OC(F)(F)F + [CH]=C (vinyl radical) | 423.6 |
| C-O | C=CCOC([O])C=C + F[C](F)F | 431.8 |
| C-H | C=[C]COC(C=C)OC(F)(F)F + [H] (hydrogen atom) | 458.5 |
| C-H | C=[C]C(OCC=C)OC(F)(F)F + [H] (hydrogen atom) | 466.4 |
| C-H | [CH]=CCOC(C=C)OC(F)(F)F + [H] (hydrogen atom) | 468.5 |
| C-H | [CH]=CC(OCC=C)OC(F)(F)F + [H] (hydrogen atom) | 469.9 |
| C-F | C=CCOC(C=C)O[C](F)F + [F] (fluorine atom) | 535.4 |